## Computed geometry and vibrations (isolated molecules, Å, at the energy minimum)

### CSc1cncnc1C(=O)n1cc([N+](=O)[O-])cc1NC#N, C11H8N6O3S

Harmonic vibrations (cm^-1): 17, 23, 54, 61, 69, 81, 90, 107, 131, 154, 164, 188, 223, 232, 256, 273, 328, 360, 372, 382, 416, 436, 447, 463, 483, 500, 551, 570, 580, 635, 674, 679, 725, 733, 739, 768, 784, 805, 819, 821, 852, 928, 952, 974, 987, 991, 994, 1082, 1096, 1130, 1164, 1192, 1193, 1216, 1274, 1290, 1328, 1358, 1366, 1409, 1433, 1443, 1468, 1478, 1497, 1532, 1566, 1581, 1588, 1610, 1646, 1748, 2303, 3051, 3147, 3152, 3206, 3210, 3282, 3336, 3559
Zero-point energy: 513 kJ/mol
Entropy at 298.15 K (vibrations below 60 cm^-1 counted as 60): 598.1 J/(mol K)
Rotational constants (GHz): 0.398, 0.186, 0.142

29
CSc1cncnc1C(=O)n1cc([N+](=O)[O-])cc1NC#N
C -2.2974 2.9925 -2.7798
S -0.8193 2.4549 -1.9012
C -1.5021 1.8667 -0.4010
C -2.7945 2.1829 0.0418
N -3.2947 1.7547 1.1954
C -2.5056 0.9784 1.9376
N -1.2796 0.5797 1.6164
C -0.7874 1.0204 0.4586
C 0.6228 0.6394 0.1347
O 1.3837 1.4535 -0.3464
N 1.0251 -0.6642 0.4051
C 0.1944 -1.7490 0.6839
C 0.9970 -2.8385 0.7390
N 0.5202 -4.1674 1.0020
O 1.3540 -5.0610 1.0312
O -0.6830 -4.3122 1.1763
C 2.3576 -2.4800 0.4950
C 2.3400 -1.1383 0.2858
N 3.3871 -0.2574 0.0537
C 4.6316 -0.7295 -0.0582
N 5.7068 -1.1594 -0.1303
H -3.0362 2.1970 -2.8384
H -2.7293 3.8876 -2.3403
H -1.9511 3.2301 -3.7825
H -3.4444 2.8085 -0.5525
H -2.8993 0.6344 2.8831
H -0.8630 -1.6495 0.8144
H 3.2128 -3.1306 0.4841
H 3.1539 0.6561 -0.3076

### CP(C)[C@H]1C[C@]2(/C=N\O)CCC[C@H](OC(F)(F)F)[C@H]2N1, C12H20F3N2O2P

Harmonic vibrations (cm^-1): 23, 43, 52, 60, 68, 88, 105, 155, 168, 173, 196, 208, 216, 227, 239, 246, 264, 276, 291, 322, 365, 379, 414, 433, 437, 471, 485, 498, 527, 562, 594, 628, 637, 663, 673, 690, 724, 729, 736, 822, 829, 858, 861, 873, 880, 886, 899, 909, 917, 927, 957, 960, 968, 999, 1034, 1057, 1076, 1087, 1113, 1132, 1134, 1163, 1184, 1188, 1197, 1242, 1254, 1269, 1280, 1288, 1305, 1310, 1320, 1326, 1328, 1339, 1348, 1359, 1363, 1369, 1382, 1389, 1408, 1416, 1462, 1464, 1471, 1481, 1487, 1495, 1498, 1508, 1509, 1702, 2918, 2969, 3026, 3029, 3034, 3038, 3044, 3064, 3090, 3091, 3110, 3113, 3122, 3123, 3127, 3132, 3132, 3184, 3538, 3840
Zero-point energy: 856 kJ/mol
Entropy at 298.15 K (vibrations below 60 cm^-1 counted as 60): 610.8 J/(mol K)
Rotational constants (GHz): 0.393, 0.232, 0.171

40
CP(C)[C@H]1C[C@]2(/C=N\O)CCC[C@H](OC(F)(F)F)[C@H]2N1
C 3.2803 -2.4655 0.6834
P 3.3636 -0.6522 0.3950
C 3.0497 -0.6358 -1.4113
C 1.6980 -0.1830 1.0539
C 1.3228 1.3016 0.7750
C -0.0760 1.2322 0.1236
C 0.0856 1.0688 -1.3718
N 0.5360 1.9171 -2.2125
O 0.9025 3.1306 -1.6000
C -1.0805 2.3339 0.4604
C -2.4592 1.9456 -0.0816
C -2.9320 0.5810 0.4295
C -1.9056 -0.5132 0.1697
O -2.2904 -1.7206 0.8803
C -2.8218 -2.6881 0.1313
F -3.8906 -2.2779 -0.5660
F -3.1983 -3.6758 0.9248
F -1.9565 -3.1817 -0.7647
C -0.5777 -0.0797 0.7320
N 0.5562 -0.9584 0.5210
H 2.4089 -2.9135 0.2037
H 4.1778 -2.9329 0.2802
H 3.2524 -2.6688 1.7540
H 2.9509 0.3865 -1.7730
H 3.9095 -1.0859 -1.9072
H 2.1497 -1.1948 -1.6650
H 1.7743 -0.3182 2.1408
H 1.2611 1.8571 1.7112
H 2.0421 1.8108 0.1383
H -0.1553 0.1212 -1.8358
H 1.2272 3.6384 -2.3468
H -1.1246 2.4346 1.5486
H -0.7646 3.2887 0.0492
H -3.1947 2.7006 0.1957
H -2.4225 1.9354 -1.1740
H -3.8822 0.3074 -0.0273
H -3.0911 0.6274 1.5095
H -1.8255 -0.7505 -0.8907
H -0.7465 0.1142 1.8056
H 0.4468 -1.8366 1.0108

### NCc1cccn1CC(=O)[C@H]1CC[C@H]2CC[C@H]2C1, C15H22N2O

Harmonic vibrations (cm^-1): 17, 31, 50, 80, 88, 123, 137, 169, 176, 206, 231, 266, 282, 308, 319, 347, 370, 386, 435, 438, 482, 543, 605, 620, 627, 633, 694, 714, 722, 760, 780, 791, 818, 833, 865, 874, 891, 892, 906, 915, 926, 939, 953, 974, 980, 998, 1017, 1036, 1053, 1064, 1080, 1098, 1104, 1124, 1148, 1160, 1171, 1181, 1188, 1210, 1234, 1243, 1248, 1259, 1263, 1269, 1292, 1302, 1311, 1315, 1320, 1341, 1366, 1369, 1384, 1390, 1395, 1414, 1420, 1443, 1469, 1481, 1483, 1484, 1490, 1502, 1512, 1516, 1537, 1603, 1650, 1783, 3010, 3014, 3015, 3026, 3040, 3043, 3048, 3053, 3056, 3061, 3063, 3067, 3077, 3092, 3110, 3112, 3126, 3242, 3253, 3271, 3486, 3577
Zero-point energy: 926 kJ/mol
Entropy at 298.15 K (vibrations below 60 cm^-1 counted as 60): 544.0 J/(mol K)
Rotational constants (GHz): 1.082, 0.201, 0.193

40
NCc1cccn1CC(=O)[C@H]1CC[C@H]2CC[C@H]2C1
N 0.3911 1.1344 -2.6513
C 0.9605 0.1960 -3.6287
C 2.1682 -0.4771 -3.0794
C 3.4606 -0.4957 -3.5517
C 4.2352 -1.2807 -2.6574
C 3.3888 -1.7099 -1.6662
N 2.1323 -1.2347 -1.9326
C 0.9936 -1.3820 -1.0713
C 0.8336 -0.2188 -0.0894
O 1.7861 0.4482 0.2370
C -0.5537 -0.0202 0.4784
C -0.9458 -1.2152 1.3600
C -2.3987 -1.0942 1.8109
C -2.7225 0.2608 2.4115
C -2.1538 0.7001 3.7802
C -2.0711 2.1374 3.2136
C -2.0652 1.5235 1.7937
C -0.6480 1.2636 1.2888
H -0.3462 1.6792 -3.0800
H 1.1096 1.7836 -2.3534
H 1.2561 0.6658 -4.5707
H 0.1841 -0.5365 -3.8678
H 3.7998 -0.0036 -4.4474
H 5.2853 -1.5014 -2.7283
H 3.5726 -2.3004 -0.7858
H 1.1151 -2.3000 -0.4934
H 0.0858 -1.4847 -1.6648
H -1.2386 0.0205 -0.3764
H -0.2747 -1.2410 2.2234
H -0.8153 -2.1583 0.8260
H -2.6393 -1.8864 2.5239
H -3.0381 -1.2529 0.9375
H -3.8045 0.4033 2.4326
H -2.7710 0.5298 4.6596
H -1.1624 0.2851 3.9593
H -1.2160 2.7511 3.4922
H -2.9901 2.6876 3.4104
H -2.6508 2.0365 1.0297
H -0.2976 2.1104 0.6982
H 0.0449 1.1767 2.1292

### NCc1cccn1CC(=O)[C@H]1CC[C@@H]2CC[C@@H]2C1, C15H22N2O

Harmonic vibrations (cm^-1): 17, 39, 45, 64, 86, 109, 149, 167, 176, 197, 236, 265, 284, 301, 331, 351, 360, 395, 418, 450, 481, 547, 609, 623, 638, 651, 675, 708, 724, 762, 781, 796, 808, 816, 855, 872, 874, 889, 905, 916, 937, 949, 962, 974, 983, 989, 1033, 1040, 1055, 1075, 1076, 1093, 1098, 1127, 1143, 1160, 1175, 1180, 1196, 1229, 1233, 1244, 1248, 1261, 1267, 1268, 1293, 1298, 1319, 1331, 1334, 1345, 1348, 1359, 1362, 1390, 1396, 1412, 1421, 1435, 1471, 1482, 1484, 1485, 1495, 1501, 1510, 1516, 1533, 1601, 1652, 1764, 3012, 3014, 3017, 3029, 3040, 3047, 3054, 3055, 3056, 3062, 3066, 3076, 3078, 3088, 3110, 3125, 3134, 3240, 3248, 3267, 3498, 3589
Zero-point energy: 926 kJ/mol
Entropy at 298.15 K (vibrations below 60 cm^-1 counted as 60): 545.6 J/(mol K)
Rotational constants (GHz): 0.704, 0.296, 0.245

40
NCc1cccn1CC(=O)[C@H]1CC[C@@H]2CC[C@@H]2C1
N 0.8518 -3.4615 -2.9154
C 0.1518 -3.0956 -1.6788
C 1.0811 -2.4233 -0.7282
C 1.5545 -2.8403 0.4954
C 2.4286 -1.8341 0.9861
C 2.4617 -0.8381 0.0415
N 1.6472 -1.2000 -0.9998
C 1.3057 -0.3732 -2.1348
C 0.0094 0.4127 -1.9474
O -0.7715 0.5056 -2.8693
C -0.2437 1.0700 -0.6089
C -0.9772 2.3997 -0.7693
C -1.0857 3.0885 0.5850
C -1.8889 2.2647 1.5901
C -1.3022 2.3439 3.0193
C -0.4640 1.0849 2.6928
C -1.4898 0.7659 1.5822
C -1.0650 0.1185 0.2766
H 0.2141 -3.9104 -3.5597
H 1.5847 -4.1265 -2.7054
H -0.2928 -3.9452 -1.1524
H -0.6669 -2.4261 -1.9537
H 1.3009 -3.7710 0.9744
H 2.9810 -1.8452 1.9091
H 3.0062 0.0902 0.0127
H 1.2167 -0.9933 -3.0237
H 2.1120 0.3474 -2.2861
H 0.7221 1.2476 -0.1251
H -1.9660 2.2120 -1.1929
H -0.4466 3.0366 -1.4791
H -1.5371 4.0764 0.4807
H -0.0743 3.2519 0.9697
H -2.9538 2.4707 1.4780
H -0.7737 3.2574 3.2883
H -2.0547 2.1282 3.7765
H -0.3234 0.3423 3.4748
H 0.5104 1.3453 2.2796
H -2.3007 0.1831 2.0234
H -1.9567 -0.1637 -0.2918
H -0.5049 -0.7958 0.4856

### COc1conc1OC[C@]1(/C=N/O)C[C@@H]1O, C9H12N2O5

Harmonic vibrations (cm^-1): 26, 36, 73, 100, 108, 132, 137, 181, 204, 209, 228, 272, 296, 313, 366, 386, 395, 422, 461, 481, 494, 564, 603, 642, 648, 692, 723, 760, 785, 802, 825, 910, 914, 944, 971, 974, 977, 1022, 1029, 1068, 1076, 1088, 1138, 1152, 1186, 1206, 1220, 1267, 1275, 1284, 1307, 1320, 1340, 1378, 1404, 1434, 1462, 1476, 1487, 1488, 1501, 1503, 1514, 1598, 1687, 1694, 3021, 3074, 3089, 3128, 3136, 3138, 3145, 3172, 3249, 3288, 3631, 3846
Zero-point energy: 572 kJ/mol
Entropy at 298.15 K (vibrations below 60 cm^-1 counted as 60): 519.2 J/(mol K)
Rotational constants (GHz): 0.760, 0.347, 0.279

28
COc1conc1OC[C@]1(/C=N/O)C[C@@H]1O
C -1.5207 4.1179 0.9940
O -1.2000 2.7518 1.2067
C -0.0758 2.3675 0.5822
C 0.8073 3.0214 -0.2084
O 1.7924 2.1781 -0.5965
N 1.5511 0.9243 -0.0418
C 0.4499 1.0410 0.6522
O -0.1323 0.0769 1.3530
C 0.4544 -1.2410 1.3083
C 0.2168 -1.9424 -0.0011
C -1.1269 -1.7727 -0.5855
N -1.5943 -2.6399 -1.3949
O -2.8494 -2.2323 -1.8761
C 0.9152 -3.2714 -0.1969
C 1.3883 -2.1023 -0.9760
O 2.6311 -1.6039 -0.6354
H -1.6759 4.3129 -0.0687
H -2.4366 4.3090 1.5408
H -0.7226 4.7601 1.3714
H 0.8783 4.0299 -0.5708
H -0.0459 -1.7588 2.1225
H 1.5225 -1.1791 1.5144
H -1.7000 -0.8794 -0.3492
H -3.0949 -2.9591 -2.4521
H 1.5718 -3.5847 0.6024
H 0.3459 -4.0422 -0.6919
H 1.1110 -2.0425 -2.0224
H 2.5394 -0.6391 -0.5801